Geometry and vibrations of C=CO[C@H](/C=C\C(F)(F)F)C(N)=O, C7H8F3NO2 (calculated, isolated molecules, Å, at the energy minimum)

Vibrational wavenumbers, cm⁻¹: 22, 32, 51, 87, 117, 138, 170, 214, 269, 299, 319, 357, 372, 463, 477, 513, 545, 554, 591, 626, 633, 714, 723, 741, 776, 842, 864, 923, 968, 989, 1004, 1046, 1087, 1103, 1178, 1198, 1224, 1254, 1300, 1322, 1351, 1364, 1376, 1446, 1457, 1614, 1681, 1734, 1784, 3140, 3173, 3176, 3203, 3214, 3271, 3600, 3736
Zero-point energy: 397.3 kJ/mol
Entropy at 298.15 K (vibrations below 60 cm^-1 counted as 60): 477.1 J/(mol K)
Rotational constants (GHz): 1.372, 0.472, 0.436

21
C=CO[C@H](/C=C\C(F)(F)F)C(N)=O C7H8F3NO2
F -1.6509 0.7026 -3.7545
C 2.6505 0.4771 1.0866
C 0.0216 -1.2241 0.6849
N -0.2561 -1.3577 2.0023
C 1.6544 1.2450 1.5241
H -2.0124 0.9332 0.5295
O 0.1995 -2.1466 -0.0809
C -1.9317 0.4147 -1.4712
F -1.7069 -1.3188 -3.0224
H 3.6447 0.6843 1.4478
C -1.2923 -0.0837 -2.7273
O 0.3325 1.1616 1.1932
H -2.9741 0.6644 -1.6103
H 1.8083 2.0495 2.2277
F 0.0403 -0.1024 -2.6978
H 2.5229 -0.3428 0.3968
C -1.3813 0.5619 -0.2686
C 0.0096 0.2250 0.1737
H -0.2192 -0.5537 2.6009
H 0.7279 0.2855 -0.6383
H -0.1874 -2.2751 2.4037